# Geometry, calculated (isolated molecules, Å, at the energy minimum)

## NN[C@@H]1CCCN[C@@H](B(O)O)NC1, C6H17BN4O2

Rotational constants (GHz): 1.544, 0.449, 0.400

30
C6H17BN4O2
H -0.188 -2.293 -1.839
H -0.800 0.770 2.260
H -1.029 -3.447 2.218
H -1.803 -0.368 -1.269
H 2.068 -0.384 0.045
N 1.737 0.250 -0.667
H 1.561 -0.982 -2.313
H 0.363 -0.286 1.469
N -1.901 -1.720 1.791
C 0.887 -0.486 -1.611
C -0.046 -1.565 -1.036
H 0.868 4.491 -1.519
H -2.587 -0.060 0.847
N -0.246 1.300 0.275
H -2.249 -1.329 2.659
C -1.650 -0.626 0.848
C 1.157 1.453 -0.064
C -0.534 0.312 1.300
H -0.231 -2.178 2.863
H -0.675 2.195 0.451
C -1.449 -1.139 -0.582
H 0.466 -2.102 -0.236
H 2.704 1.710 -1.947
H 1.781 1.642 0.828
H -2.122 -1.991 -0.687
B 1.376 2.682 -1.047
H 0.309 0.241 -2.183
N -0.725 -2.501 2.038
O 0.633 3.812 -0.884
O 2.326 2.599 -2.009

## CN(C)[C@@H](CO)[C@@H]1CC[C@@H](Cc2cccc3cncnc23)S1, C17H23N3OS

Rotational constants (GHz): 0.585, 0.123, 0.110

45
C17H23N3OS
H -2.184 3.407 -5.135
C 0.354 -0.451 -1.057
S 1.503 -1.375 0.022
C 0.774 -0.791 1.603
C 0.175 1.495 -2.654
O -0.895 -2.427 4.549
H -0.353 -3.195 4.317
H 1.432 1.413 -0.932
C -0.806 -0.070 -0.144
C -1.930 4.557 -2.674
H -1.055 1.311 -5.827
H -0.755 4.669 0.324
C -0.907 1.713 -4.834
H 1.086 -5.131 2.149
H 1.934 0.366 -2.252
H 2.390 -2.127 3.707
H -0.369 -4.354 1.523
H 2.707 -3.823 3.357
N -1.741 5.019 -1.461
H 0.023 -1.136 -1.838
H 1.593 -0.380 2.193
H 2.880 -2.619 2.074
H -2.588 5.124 -3.324
H -0.959 0.489 1.950
C -1.534 2.871 -4.456
C 2.285 -2.904 2.952
H 1.193 -4.051 0.745
C 0.097 -1.911 2.406
C -0.194 0.327 1.192
N 0.882 -3.126 2.650
C 1.067 0.743 -1.707
C 0.695 -4.214 1.705
H 0.436 0.130 -4.258
C -0.057 1.037 -3.932
C -0.332 -1.388 3.785
H 0.351 1.263 1.073
H -1.459 -0.935 -0.016
H -1.085 -0.609 3.691
H 0.537 -0.953 4.295
C -0.909 4.284 -0.676
N -0.281 3.178 -0.988
H -1.399 0.738 -0.571
C -0.477 2.694 -2.249
C -1.322 3.374 -3.154
H -0.804 -2.231 1.877

## CN(C)[C@@H](CO)[C@@H]1CC[C@H](Cc2cccc3cncnc23)S1, C17H23N3OS

Rotational constants (GHz): 0.447, 0.181, 0.146

45
C17H23N3OS
C 1.081 -0.326 -1.997
H 2.686 2.058 -0.049
H 1.329 2.773 1.889
C -0.780 -1.343 2.498
H -0.600 0.925 -2.117
H -3.676 -4.390 0.611
H 2.303 1.397 2.421
H 2.153 0.396 0.170
C -1.194 -2.245 1.478
C -1.589 -1.204 3.604
H 2.170 -0.273 -1.895
C -2.801 -1.915 3.747
C -2.755 -3.819 0.557
C 0.591 1.719 -0.528
C 0.055 2.940 -3.401
H 0.695 -0.948 -1.190
N -0.417 -2.424 0.372
H -0.256 -3.372 -1.430
N -2.014 -3.974 -0.513
C 0.218 0.935 2.035
H 2.374 3.173 -2.119
H -0.331 1.388 2.861
H -3.399 -1.770 4.635
H 2.988 1.574 -2.586
C -2.408 -2.952 1.619
C -0.863 -3.249 -0.542
C 0.482 -0.541 2.356
C -3.212 -2.779 2.767
O 0.737 -0.941 -3.223
H 0.835 -0.245 -3.885
S -0.798 1.157 0.534
N 0.962 1.864 -3.043
H -1.285 -0.527 4.393
H -4.137 -3.331 2.857
H 0.478 2.799 -0.644
C 1.504 1.705 1.744
H 1.042 -0.582 3.295
H 2.655 2.786 -3.822
H -0.937 2.535 -3.592
H 0.412 3.422 -4.310
C 1.855 1.437 0.285
H 1.097 -0.984 1.574
H -0.028 3.712 -2.622
C 0.466 1.062 -1.918
C 2.311 2.375 -2.874

## CN(C)[C@@H](CO)[C@H]1CC[C@H](Cc2cccc3cncnc23)S1, C17H23N3OS

Rotational constants (GHz): 0.667, 0.104, 0.098

45
C17H23N3OS
H 0.915 -1.779 2.756
N 2.611 3.414 -1.994
C 1.917 4.304 -4.481
C -1.326 -3.755 3.124
C -0.691 -0.882 1.602
C 0.486 0.649 -3.032
H 0.636 -2.521 1.177
H -4.060 -2.402 2.479
O -4.333 -1.815 1.760
H -2.159 -2.220 5.094
H -1.867 -2.559 0.982
C 1.748 1.004 -0.852
H -3.251 -0.635 0.515
H 3.666 5.162 -1.914
H -0.751 -0.072 2.333
H -1.529 -4.349 2.234
C 0.101 1.069 -4.328
C -3.207 -0.999 1.541
N -2.034 -2.492 3.038
H 0.099 -0.292 -2.667
C 0.549 2.257 -4.837
H 0.260 2.592 -5.824
H -0.557 0.440 -4.910
H 1.657 4.680 -5.465
C 1.314 1.405 -2.235
H 1.778 0.269 1.668
C -1.812 -1.675 4.218
H -1.690 -4.306 3.991
H 1.534 1.827 -0.167
C 1.677 -0.639 1.068
N 2.708 5.048 -3.744
C 1.404 3.062 -4.049
S -0.682 -0.109 -0.065
C -1.914 -1.788 1.756
H 2.837 0.894 -0.851
C 1.130 -0.269 -0.305
H 2.664 -1.094 0.980
H 1.302 -1.098 -0.996
H -2.380 -0.750 4.150
H -0.754 -1.423 4.377
H -0.239 -3.647 3.231
C 3.014 4.546 -2.519
C 1.788 2.644 -2.758
H -3.221 -0.124 2.204
C 0.665 -1.570 1.716

## CO[C@@](O)(CN(C)C)C(C)(C)C, C9H21NO2

Rotational constants (GHz): 1.322, 0.699, 0.579

33
C9H21NO2
O 0.511 -1.034 -1.089
H -3.435 0.337 0.677
C 0.561 0.091 1.005
H 2.233 -1.659 2.084
H 2.516 -0.101 2.890
H 0.242 2.300 -2.639
H -1.397 -1.927 1.382
C 2.621 1.302 0.601
H 2.131 1.802 -0.228
N 2.010 -0.003 0.825
H -0.230 0.620 -2.967
C -2.294 -0.440 -1.601
H 3.677 1.171 0.371
C 2.648 -0.661 1.954
C -1.785 -1.858 0.366
C -1.642 -0.452 -0.218
H -2.020 0.498 1.710
H -1.778 -1.113 -2.285
C -0.151 -0.060 -0.350
H -3.329 -0.772 -1.513
O -0.062 1.232 -0.973
H 1.412 0.982 -2.426
C 0.363 1.267 -2.323
H 0.250 -0.724 1.656
C -2.366 0.552 0.677
H 3.715 -0.754 1.762
H -1.269 -2.591 -0.251
H 2.535 1.942 1.491
H 1.427 -0.992 -0.760
H -2.299 0.563 -2.024
H 0.269 1.036 1.472
H -2.220 1.569 0.315
H -2.843 -2.123 0.406

## COC(=O)[C@@H]1CCCC[C@@H]1C(=O)CS(N)(=O)=O, C10H17NO5S

Rotational constants (GHz): 0.603, 0.341, 0.249

34
C10H17NO5S
H 3.906 0.626 0.740
O -2.198 -2.046 -1.723
C 3.057 -0.048 0.625
S -2.461 -0.772 -2.316
C 1.823 0.566 1.277
C -0.673 0.229 1.683
H -3.051 0.004 -0.299
H -2.270 0.737 3.716
H 3.318 -0.979 1.139
H 1.873 -2.250 -0.501
O -3.158 -0.681 -3.557
O -0.449 0.995 2.749
H 3.700 -0.785 -1.303
H 0.781 -1.260 1.648
H 2.603 0.583 -1.380
H 1.993 0.717 2.342
C 1.636 -1.307 -1.001
C -0.886 0.040 -2.517
C 0.348 -0.755 -0.365
C 0.599 -0.334 1.087
H 1.460 -1.552 -2.049
C -1.628 1.537 3.358
H -2.173 2.142 2.638
H -0.297 -0.658 -3.112
C 2.810 -0.350 -0.848
H -1.070 0.958 -3.067
H -4.181 0.371 -1.538
O -1.787 -0.016 1.275
N -3.220 0.217 -1.276
H 1.621 1.542 0.838
H -1.275 2.146 4.181
H -0.403 -1.545 -0.386
O -0.138 1.545 -0.860
C -0.209 0.384 -1.197